**Bond dissociation enthalpies, calculated (isolated molecules, 298.15 K, from a machine-learned potential, ±1.9 kJ/mol)**

**FC1CCCO1**

| bond | radicals formed | bond dissociation enthalpy (kJ/mol) |
| --- | --- | --- |
| C-F | [F] (fluorine atom) + [CH]1CCCO1 | 493 |
| C-H | F[C]1CCCO1 + [H] (hydrogen atom) | 420 |
| C-H | FC1[CH]CCO1 + [H] (hydrogen atom) | 417 |
| C-H | FC1C[CH]CO1 + [H] (hydrogen atom) | 413 |
| C-H | FC1CC[CH]O1 + [H] (hydrogen atom) | 401 |

**O=CCNC(=O)CC=O**

| bond | radicals formed | bond dissociation enthalpy (kJ/mol) |
| --- | --- | --- |
| C-C | [CH]=O (formyl radical) + [CH2]NC(=O)CC=O | 319 |
| C-N | [CH2]C=O + [NH]C(=O)CC=O | 380 |
| C-N | [NH]CC=O + O=[C]CC=O | 415 |
| C-C | O=[C]NCC=O + [CH2]C=O | 339 |
| C-C | [CH2]C(=O)NCC=O + [CH]=O (formyl radical) | 331 |
| C-H | O=[C]CNC(=O)CC=O + [H] (hydrogen atom) | 377 |
| C-H | O=C[CH]NC(=O)CC=O + [H] (hydrogen atom) | 338 |
| N-H | O=CC[N]C(=O)CC=O + [H] (hydrogen atom) | 461 |
| C-H | O=C[CH]C(=O)NCC=O + [H] (hydrogen atom) | 377 |
| C-H | O=[C]CC(=O)NCC=O + [H] (hydrogen atom) | 377 |